**Calculated reaction thermochemistry (gas phase, 298.15 K, from a machine-learned potential, ±0.6 kcal/mol)**

| reaction | type | heat of reaction (kcal/mol) | Gibbs energy of reaction (kcal/mol) |
| --- | --- | --- | --- |
| O=CC1CCCC1F + water, O ⇌ OC(O)C1CCCC1F | hydration of the carbonyl group | -8.4 | 3.4 |
| O=CC1CCCC1F + hydroxylamine, NO ⇌ ON=CC1CCCC1F + water, O | oxime formation | -13.3 | -12.2 |
| O=CC1CCCC1F + methanol, CO ⇌ COC(O)C1CCCC1F | addition of methanol to the carbonyl group | -12.2 | 0.6 |
| O=CC1CCCC1F + chlorine, ClCl ⇌ O=CC1(Cl)CCCC1F + hydrogen chloride, Cl | chlorination of a saturated carbon | -29.4 | -28.9 |
| C=CC(C)(C)COC + hydrogen chloride, Cl ⇌ COCC(C)(C)C(C)Cl | addition of hydrogen chloride to the C=C bond | -17.6 | -6.6 |
| C=CC(C)(C)COC + chlorine, ClCl ⇌ C=CC(C)(CCl)COC + hydrogen chloride, Cl | chlorination of a saturated carbon | -29.0 | -28.4 |
| C=CC(C)(C)COC + bromine, BrBr ⇌ COCC(C)(C)C(Br)CBr | addition of bromine to the C=C bond | -27.8 | -16.2 |
| C=CC(C)(C)COC + methane, C ⇌ propene, C=CC + COCC(C)C | exchange of groups with methane | 4.0 | 1.4 |
| NCC1CCOC1=O + chlorine, ClCl ⇌ NCC1C(=O)OCC1Cl + hydrogen chloride, Cl | chlorination of a saturated carbon | -29.5 | -29.0 |
| NCC1CCOC1=O + chlorine, ClCl ⇌ NC(Cl)C1CCOC1=O + hydrogen chloride, Cl | chlorination of a saturated carbon | -33.2 | -32.7 |
| NCC1CCOC1=O + methane, C ⇌ CC1CCOC1=O + methylamine, CN | exchange of groups with methane | 5.9 | 3.7 |
| C=Cc1cccc(C)c1 + hydrogen chloride, Cl ⇌ Cc1cccc(C(C)Cl)c1 | addition of hydrogen chloride to the C=C bond | -14.3 | -3.4 |
| C=Cc1cccc(C)c1 + methane, C ⇌ ethylene, C=C + Cc1cccc(C)c1 | exchange of groups with methane | 7.0 | 5.6 |
| C=Cc1cccc(C)c1 + 1,3-butadiene, C=CC=C ⇌ Cc1cccc(C2CC=CCC2)c1 | Diels-Alder reaction with 1,3-butadiene | -37.4 | -22.5 |
| C=Cc1cccc(C)c1 + nitric acid, O[N+](=O)[O-] ⇌ C=Cc1cc(C)cc([N+](=O)[O-])c1 + water, O | nitration of the aromatic ring with nitric acid | -31.0 | -29.6 |
| COc1cccnc1N + chlorine, ClCl ⇌ COc1cc(Cl)cnc1N + hydrogen chloride, Cl | chlorination of the aromatic ring | -28.5 | -28.1 |
| COc1cccnc1N + chlorine, ClCl ⇌ Nc1ncccc1OCCl + hydrogen chloride, Cl | chlorination of a saturated carbon | -29.6 | -29.0 |
| COc1cccnc1N + nitric acid, O[N+](=O)[O-] ⇌ COc1c([N+](=O)[O-])ccnc1N + water, O | nitration of the aromatic ring with nitric acid | -23.3 | -22.0 |
| COc1cccnc1N + chlorine, ClCl ⇌ COc1ccc(Cl)nc1N + hydrogen chloride, Cl | chlorination of the aromatic ring | -30.6 | -30.2 |
| COc1cc(C)n[nH]1 + chlorine, ClCl ⇌ COc1[nH]nc(C)c1Cl + hydrogen chloride, Cl | chlorination of the aromatic ring | -24.5 | -24.0 |
| COc1cc(C)n[nH]1 + chlorine, ClCl ⇌ COc1cc(CCl)n[nH]1 + hydrogen chloride, Cl | chlorination of a saturated carbon | -27.0 | -26.3 |
| COc1cc(C)n[nH]1 + nitric acid, O[N+](=O)[O-] ⇌ COc1[nH]nc(C)c1[N+](=O)[O-] + water, O | nitration of the aromatic ring with nitric acid | -26.6 | -24.9 |
| COC(=O)C1OCOO1 + methane, C ⇌ CC1OCOO1 + methyl formate, COC=O | exchange of groups with methane | -0.1 | -1.9 |
| COC(=O)C1OCOO1 + chlorine, ClCl ⇌ O=C(OCCl)C1OCOO1 + hydrogen chloride, Cl | chlorination of a saturated carbon | -27.6 | -26.8 |
| COC(=O)C1OCOO1 + water, O ⇌ methanol, CO + O=C(O)C1OCOO1 | hydrolysis of the C(=O)-O bond | 5.5 | 4.4 |
| COC(=O)C1OCOO1 + chlorine, ClCl ⇌ COC(=O)C1OOC(Cl)O1 + hydrogen chloride, Cl | chlorination of a saturated carbon | -31.4 | -30.7 |
| CCc1nnon1 + chlorine, ClCl ⇌ CC(Cl)c1nnon1 + hydrogen chloride, Cl | chlorination of a saturated carbon | -26.1 | -25.4 |
| CCc1nnon1 + methane, C ⇌ ethane, CC + Cc1nnon1 | exchange of groups with methane | 2.4 | 1.6 |
| CCc1nnon1 + chlorine, ClCl ⇌ ClCCc1nnon1 + hydrogen chloride, Cl | chlorination of a saturated carbon | -26.9 | -26.2 |
| [C-]#[N+]CCC=C + hydrogen chloride, Cl ⇌ [C-]#[N+]CCCCCl | addition of hydrogen chloride to the C=C bond | -15.6 | -4.6 |
| [C-]#[N+]CCC=C + hydrogen, [H][H] ⇌ [C-]#[N+]CCCC | hydrogenation of the C=C bond | -30.8 | -22.1 |
| [C-]#[N+]CCC=C + water, O ⇌ [C-]#[N+]CCC(C)O | addition of water to the C=C bond | -13.8 | -2.6 |
| [C-]#[N+]CCC=C + hydrogen bromide, Br ⇌ [C-]#[N+]CCCCBr | addition of hydrogen bromide to the C=C bond | -17.8 | -6.6 |
| C#CCCC(C)F + chlorine, ClCl ⇌ C#CCCC(C)(F)Cl + hydrogen chloride, Cl | chlorination of a saturated carbon | -31.9 | -31.2 |
| C#CCCC(C)F + methane, C ⇌ acetylene, C#C + CCCC(C)F | exchange of groups with methane | 7.5 | 7.4 |
| C#CCCC(C)F + hydrogen, [H][H] ⇌ C=CCCC(C)F | hydrogenation of the C#C bond to C=C | -39.7 | -30.9 |
| C#CCCC(C)F + chlorine, ClCl ⇌ C#CCC(Cl)C(C)F + hydrogen chloride, Cl | chlorination of a saturated carbon | -28.6 | -27.8 |
| C=CCCC(O)CO + 1,3-butadiene, C=CC=C ⇌ OCC(O)CCC1CC=CCC1 | Diels-Alder reaction with 1,3-butadiene | -38.7 | -24.4 |
| C=CCCC(O)CO + hydrogen chloride, Cl ⇌ OCC(O)CCCCCl | addition of hydrogen chloride to the C=C bond | -13.9 | -3.0 |
| C=CCCC(O)CO + bromine, BrBr ⇌ OCC(O)CCC(Br)CBr | addition of bromine to the C=C bond | -29.4 | -18.1 |
| C=CCCC(O)CO + hydrogen bromide, Br ⇌ CC(Br)CCC(O)CO | addition of hydrogen bromide to the C=C bond | -18.3 | -7.6 |